Conformers (calculated, isolated molecules, atoms numbered as in the SMILES, hydrogens last, from a machine-learned potential, ±0.1 kcal/mol):

**CC[C@@H]1CCN(C(N)=O)C1**

{"conformer": "1", "shape": "C1-C2-C3-C4 -179°; C5-N6-C7-N8 176°; N6-C7-N8-H21 31°", "delta_e_kcal_per_mol": 0.00}
{"conformer": "2", "shape": "C1-C2-C3-C4 -180°; C5-N6-C7-N8 8°; N6-C7-N8-H21 166°", "delta_e_kcal_per_mol": 0.03}
{"conformer": "3", "shape": "C1-C2-C3-C4 -64°; C5-N6-C7-N8 8°; N6-C7-N8-H21 166°", "delta_e_kcal_per_mol": 0.13}
{"conformer": "4", "shape": "C1-C2-C3-C4 -173°; C5-N6-C7-N8 -176°; N6-C7-N8-H21 -166°", "delta_e_kcal_per_mol": 0.60}
{"conformer": "5", "shape": "C1-C2-C3-C4 -68°; C5-N6-C7-N8 -176°; N6-C7-N8-H21 -166°", "delta_e_kcal_per_mol": 0.75}

**c1cc2n[nH]c(CCCc3nc[nH]n3)c2cn1**

{"conformer": "1", "shape": "N5-C6-C7-C8 86°; C6-C7-C8-C9 -59°; C7-C8-C9-C10 -59°; C8-C9-C10-N11 83°; hydrogen bond N5-H···N11 2.03 Å", "delta_e_kcal_per_mol": 0.00}
{"conformer": "2", "shape": "N5-C6-C7-C8 -85°; C6-C7-C8-C9 60°; C7-C8-C9-C10 58°; C8-C9-C10-N11 80°; hydrogen bond N5-H···N14 2.09 Å", "delta_e_kcal_per_mol": 0.98}
{"conformer": "3", "shape": "N5-C6-C7-C8 -29°; C6-C7-C8-C9 -70°; C7-C8-C9-C10 72°; C8-C9-C10-N11 60°", "delta_e_kcal_per_mol": 3.54}

**C/N=C/C=C/F**

{"conformer": "1", "shape": "N2-C3-C4-C5 180°", "delta_e_kcal_per_mol": 0.00}
{"conformer": "2", "shape": "N2-C3-C4-C5 0°", "delta_e_kcal_per_mol": 2.09}

**C/N=C\C=C\F**

{"conformer": "1", "shape": "N2-C3-C4-C5 -180°", "delta_e_kcal_per_mol": 0.00}
{"conformer": "2", "shape": "N2-C3-C4-C5 34°", "delta_e_kcal_per_mol": 3.18}

**NC(=O)[C@@H]1CCN[C@H](CC(=O)C2CCCCC2)C1**

{"conformer": "1", "shape": "H19-N1-C2-O3 6°; N1-C2-C4-C5 62°; N7-C8-C9-C10 63°; C8-C9-C10-O11 11°; C9-C10-C12-C13 -58°; C2 on C4 equatorial; C9 on C8 equatorial; C10 on C12 equatorial", "delta_e_kcal_per_mol": 0.00}
{"conformer": "2", "shape": "H19-N1-C2-O3 -1°; N1-C2-C4-C5 -119°; N7-C8-C9-C10 63°; C8-C9-C10-O11 68°; C9-C10-C12-C13 163°; C2 on C4 equatorial; C9 on C8 equatorial; C10 on C12 equatorial", "delta_e_kcal_per_mol": 0.29}
{"conformer": "3", "shape": "H19-N1-C2-O3 7°; N1-C2-C4-C5 -127°; N7-C8-C9-C10 172°; C8-C9-C10-O11 -17°; C9-C10-C12-C13 43°; C2 on C4 equatorial; C9 on C8 equatorial; C10 on C12 equatorial", "delta_e_kcal_per_mol": 0.56}
{"conformer": "4", "shape": "H19-N1-C2-O3 6°; N1-C2-C4-C5 107°; N7-C8-C9-C10 -58°; C8-C9-C10-O11 -8°; C9-C10-C12-C13 146°; C2 on C4 equatorial; C9 on C8 equatorial; C10 on C12 equatorial; hydrogen bond N7-H···O11 2.27 Å", "delta_e_kcal_per_mol": 0.60}
{"conformer": "5", "shape": "H19-N1-C2-O3 10°; N1-C2-C4-C5 -173°; N7-C8-C9-C10 166°; C8-C9-C10-O11 64°; C9-C10-C12-C13 -170°; C2 on C4 equatorial; C9 on C8 equatorial; C10 on C12 equatorial", "delta_e_kcal_per_mol": 1.58}

**CC(=O)c1nccc(S)n1**

{"conformer": "1", "shape": "C1-C2-C4-N5 -3°; C7-C8-S9-H16 -180°", "delta_e_kcal_per_mol": 0.00}
{"conformer": "2", "shape": "C1-C2-C4-N5 -179°; C7-C8-S9-H16 -179°", "delta_e_kcal_per_mol": 0.75}
{"conformer": "3", "shape": "C1-C2-C4-N5 179°; C7-C8-S9-H16 0°", "delta_e_kcal_per_mol": 1.53}